## Electron affinities of radicals, calculated (gas phase, 298.15 K, ±1.7 kJ/mol)

| radical | anion | electron affinity (kJ/mol) |
| --- | --- | --- |
| [C]#CC1CC1 | [C-]#CC1CC1 | 270 |